# Enthalpies of homolysis, calculated (isolated molecules, 298.15 K, some bonds left out, ±0.02 eV)

## COC(=O)CC(=O)C(=O)CCC#N

bond: radicals formed | enthalpy of homolysis (eV)
C-C: [CH2]CC(=O)C(=O)CC(=O)OC + [C]#N | 5.215
C-O: methoxy radical, C[O] + N#CCCC(=O)C(=O)C[C]=O | 4.411
C-H: COC(=O)[CH]C(=O)C(=O)CCC#N + hydrogen atom, [H] | 4.124
C-H: COC(=O)CC(=O)C(=O)C[CH]C#N + hydrogen atom, [H] | 4.052
C-H: COC(=O)CC(=O)C(=O)[CH]CC#N + hydrogen atom, [H] | 4.035
C-O: methyl radical, [CH3] + N#CCCC(=O)C(=O)CC([O])=O | 3.939
C-C: CO[C]=O + [CH2]C(=O)C(=O)CCC#N | 3.719
C-C: COC(=O)CC(=O)[C]=O + [CH2]CC#N | 3.658
C-C: [CH2]C(=O)OC + N#CCCC(=O)[C]=O | 3.522
C-C: COC(=O)C[C]=O + N#CCC[C]=O | 3.309
C-C: [CH2]C(=O)C(=O)CC(=O)OC + [CH2]C#N | 3.309

## COCCC(=O)C(=O)CF

C-F: [CH2]C(=O)C(=O)CCOC + fluorine atom, [F] | 4.394
C-H: [CH2]OCCC(=O)C(=O)CF + hydrogen atom, [H] | 4.210
C-H: CO[CH]CC(=O)C(=O)CF + hydrogen atom, [H] | 4.111
C-H: COC[CH]C(=O)C(=O)CF + hydrogen atom, [H] | 3.967
C-H: COCCC(=O)C(=O)[CH]F + hydrogen atom, [H] | 3.887
C-O: methoxy radical, C[O] + [CH2]CC(=O)C(=O)CF | 3.737
C-O: methyl radical, [CH3] + [O]CCC(=O)C(=O)CF | 3.683
C-C: [CH2]COC + O=[C]C(=O)CF | 3.655
C-C: COCCC(=O)[C]=O + [CH2]F | 3.543
C-C: [CH2]OC + [CH2]C(=O)C(=O)CF | 3.461
C-C: COCC[C]=O + O=[C]CF | 3.199

## COCCC(=O)C(C)=O

C-H: [CH2]OCCC(=O)C(C)=O + hydrogen atom, [H] | 4.192
C-H: [CH2]C(=O)C(=O)CCOC + hydrogen atom, [H] | 4.134
C-H: CO[CH]CC(=O)C(C)=O + hydrogen atom, [H] | 4.112
C-H: COC[CH]C(=O)C(C)=O + hydrogen atom, [H] | 3.963
C-O: methoxy radical, C[O] + [CH2]CC(=O)C(C)=O | 3.706
C-C: COCCC(=O)[C]=O + methyl radical, [CH3] | 3.685
C-C: [CH2]COC + CC(=O)[C]=O | 3.672
C-O: methyl radical, [CH3] + CC(=O)C(=O)CC[O] | 3.662
C-C: [CH2]OC + [CH2]C(=O)C(C)=O | 3.453
C-C: COCC[C]=O + acetyl radical, C[C]=O | 3.206

## COc1ccc(CC(=O)C(C)=O)cc1

C-H: COc1c[c]c(CC(=O)C(C)=O)cc1 + hydrogen atom, [H] | 4.898
C-H: COc1[c]cc(CC(=O)C(C)=O)cc1 + hydrogen atom, [H] | 4.883
C-O: methoxy radical, C[O] + CC(=O)C(=O)Cc1cc[c]cc1 | 4.424
C-H: [CH2]Oc1ccc(CC(=O)C(C)=O)cc1 + hydrogen atom, [H] | 4.237
C-C: COc1cc[c]cc1 + [CH2]C(=O)C(C)=O | 4.197
C-H: [CH2]C(=O)C(=O)Cc1ccc(OC)cc1 + hydrogen atom, [H] | 4.128
C-C: COc1ccc(CC(=O)[C]=O)cc1 + methyl radical, [CH3] | 3.659
C-H: COc1ccc([CH]C(=O)C(C)=O)cc1 + hydrogen atom, [H] | 3.481
C-C: COc1ccc(C[C]=O)cc1 + acetyl radical, C[C]=O | 3.223
C-C: [CH2]c1ccc(OC)cc1 + CC(=O)[C]=O | 3.114
C-O: methyl radical, [CH3] + CC(=O)C(=O)Cc1ccc([O])cc1 | 2.806

## CP(C)CC(=O)C(=O)COC(F)(F)F

C-F: CP(C)CC(=O)C(=O)CO[C](F)F + fluorine atom, [F] | 5.538
C-O: CP(C)CC(=O)C(=O)C[O] + F[C](F)F | 4.480
C-H: [CH2]P(C)CC(=O)C(=O)COC(F)(F)F + hydrogen atom, [H] | 4.175
C-H: CP(C)CC(=O)C(=O)[CH]OC(F)(F)F + hydrogen atom, [H] | 3.824
C-O: [CH2]C(=O)C(=O)CP(C)C + [O]C(F)(F)F | 3.782
C-H: CP(C)[CH]C(=O)C(=O)COC(F)(F)F + hydrogen atom, [H] | 3.755
C-C: [CH2]P(C)C + O=[C]C(=O)COC(F)(F)F | 3.515
C-C: CP(C)CC(=O)[C]=O + [CH2]OC(F)(F)F | 3.492
C-P: methyl radical, [CH3] + C[P]CC(=O)C(=O)COC(F)(F)F | 3.258
C-C: CP(C)C[C]=O + O=[C]COC(F)(F)F | 3.239
C-P: C[P]C + [CH2]C(=O)C(=O)COC(F)(F)F | 2.963

## CP(C)CC(=O)C(=O)C[N+](=O)[O-]

C-H: CP(C)CC(=O)C(=O)[CH][N+](=O)[O-] + hydrogen atom, [H] | 4.223
C-H: [CH2]P(C)CC(=O)C(=O)C[N+](=O)[O-] + hydrogen atom, [H] | 4.216
C-H: CP(C)[CH]C(=O)C(=O)C[N+](=O)[O-] + hydrogen atom, [H] | 3.749
C-C: [CH2]P(C)C + O=[C]C(=O)C[N+](=O)[O-] | 3.527
C-C: CP(C)CC(=O)[C]=O + [CH2][N+](=O)[O-] | 3.476
C-C: CP(C)C[C]=O + O=[C]C[N+](=O)[O-] | 3.288
C-P: methyl radical, [CH3] + C[P]CC(=O)C(=O)C[N+](=O)[O-] | 3.242
C-P: C[P]C + [CH2]C(=O)C(=O)C[N+](=O)[O-] | 2.983
C-N: [CH2]C(=O)C(=O)CP(C)C + O=[N+][O-] | 2.163